# Bonds broken and formed (calculated, isolated molecules, 298.15 K, bond dissociation enthalpies in kJ/mol, ±2 kJ/mol)

NCC1CCCO1 + OO -> O + ONCC1CCCO1; broken H-N in NCC1CCCO1 422.6, O-O in OO 209.5; formed H-O in O 496.4, N-O in ONCC1CCCO1 266.5; ΔH 632.1 - 762.9 = -130.8 kJ/mol